## Computed conformers (gas phase, atoms numbered as in the SMILES, hydrogens last, ±0.4 kJ/mol)

### C[Si](C)(C)[C@]1(/C=N/[C@H]2CCCCS2)CC[C@@H](C(=O)O)O1

| conformer | shape | energy above the lowest (kJ/mol) |
| --- | --- | --- |
| 1 | C1-Si2-C5-C6 57°; Si2-C5-C6-N7 120°; C6-N7-C8-C9 -115°; C15-C16-C17-O18 -60°; C16-C17-O19-H45 -8°; N7 on C8 equatorial; hydrogen bond O19-H···O20 2.12 Å; hydrogen bond O19-H···N7 1.91 Å | 0.00 |
| 2 | C1-Si2-C5-C6 73°; Si2-C5-C6-N7 -89°; C6-N7-C8-C9 138°; C15-C16-C17-O18 96°; C16-C17-O19-H45 176°; N7 on C8 equatorial | 8.08 |
| 3 | C1-Si2-C5-C6 -56°; Si2-C5-C6-N7 -85°; C6-N7-C8-C9 142°; C15-C16-C17-O18 100°; C16-C17-O19-H45 178°; N7 on C8 equatorial | 10.10 |
| 4 | C1-Si2-C5-C6 70°; Si2-C5-C6-N7 -91°; C6-N7-C8-C9 132°; C15-C16-C17-O18 -96°; C16-C17-O19-H45 -177°; N7 on C8 equatorial | 11.34 |
| 5 | C1-Si2-C5-C6 65°; Si2-C5-C6-N7 -96°; C6-N7-C8-C9 -126°; C15-C16-C17-O18 -50°; C16-C17-O19-H45 -2°; N7 on C8 equatorial; hydrogen bond O19-H···O20 1.96 Å | 14.77 |

### C[Si](C)(C)[C@]1(/C=N/[C@@H]2CCCCS2)CC[C@@H](C(=O)O)O1

| conformer | shape | energy above the lowest (kJ/mol) |
| --- | --- | --- |
| 1 | C1-Si2-C5-C6 -52°; Si2-C5-C6-N7 -97°; C6-N7-C8-C9 108°; C15-C16-C17-O18 -65°; C16-C17-O19-H45 3°; N7 on C8 equatorial; hydrogen bond O19-H···O20 1.92 Å | 0.00 |
| 2 | C1-Si2-C5-C6 -58°; Si2-C5-C6-N7 -102°; C6-N7-C8-C9 -138°; C15-C16-C17-O18 -47°; C16-C17-O19-H45 -173°; N7 on C8 equatorial | 4.81 |
| 3 | C1-Si2-C5-C6 -173°; Si2-C5-C6-N7 -18°; C6-N7-C8-C9 -131°; C15-C16-C17-O18 -51°; C16-C17-O19-H45 -2°; N7 on C8 equatorial; hydrogen bond O19-H···O20 1.92 Å | 6.27 |
| 4 | C1-Si2-C5-C6 -64°; Si2-C5-C6-N7 116°; C6-N7-C8-C9 -138°; C15-C16-C17-O18 -58°; C16-C17-O19-H45 -9°; hydrogen bond O19-H···O20 2.13 Å; hydrogen bond O19-H···N7 1.92 Å | 9.28 |
| 5 | C1-Si2-C5-C6 62°; Si2-C5-C6-N7 -94°; C6-N7-C8-C9 68°; C15-C16-C17-O18 -61°; C16-C17-O19-H45 -180°; N7 on C8 equatorial | 10.27 |